A distorted molecule: computed positions (Å) and forces (eV/Å, ±0.009); atoms in the order of the SMILES, hydrogens last

## C=CC[C@@H]1C(=O)NC(=O)[C@@H]1OC

Energy above the relaxed shape: 0.627 eV

C1: at (-2.013, -0.766, -2.088); force (0.009, -0.026, 0.004)
C2: at (-1.117, 0.039, -1.518); force (-0.003, -0.002, -0.019)
C3: at (0.364, -0.146, -1.655); force (-0.017, 0.037, -0.002)
C4: at (1.044, -0.633, -0.362); force (0.405, -0.009, -0.342)
C5: at (0.405, -1.943, 0.062); force (0.293, -0.629, -0.563)
O6: at (0.495, -3.013, -0.483); force (-0.020, 0.075, 0.029)
N7: at (-0.369, -1.687, 1.183); force (0.647, -1.502, -1.233)
C8: at (-0.257, -0.421, 1.524); force (-5.653, 4.109, 6.677)
O9: at (-1.052, 0.125, 2.432); force (3.400, -2.121, -3.793)
C10: at (0.829, 0.286, 0.846); force (1.134, 0.068, -1.018)
O11: at (0.592, 1.608, 0.471); force (-0.105, -0.203, 0.088)
C12: at (0.760, 2.532, 1.539); force (-0.057, 0.047, 0.089)
H13: at (-3.074, -0.604, -1.960); force (0.004, -0.001, -0.003)
H14: at (-1.705, -1.607, -2.697); force (-0.005, 0.017, 0.006)
H15: at (-1.450, 0.871, -0.909); force (-0.004, 0.007, 0.016)
H16: at (0.834, 0.795, -1.940); force (-0.008, -0.025, 0.014)
H17: at (0.572, -0.884, -2.429); force (0.008, -0.013, -0.006)
H18: at (2.100, -0.801, -0.564); force (-0.011, -0.031, -0.043)
H19: at (-1.011, -2.364, 1.564); force (-0.061, 0.240, 0.163)
H20: at (1.701, 0.229, 1.511); force (0.024, 0.009, -0.017)
H21: at (0.032, 2.357, 2.328); force (0.001, -0.035, -0.021)
H22: at (0.618, 3.520, 1.114); force (0.012, -0.008, -0.021)
H23: at (1.772, 2.456, 1.948); force (0.010, -0.003, -0.006)

Bond to hydrogen, length, relaxed length, force on H away from its neighbour:
C1–H13 1.081 1.081 -0.004
C1–H14 1.083 1.083 -0.018
C2–H15 1.084 1.084 0.016
C3–H16 1.090 1.090 -0.029
C3–H17 1.089 1.089 0.015
C4–H18 1.088 1.088 0.002
N7–H19 1.008 1.008 -0.061
C10–H20 1.098 1.098 0.008
C12–H21 1.088 1.088 -0.010
C12–H22 1.085 1.085 -0.001
C12–H23 1.094 1.094 0.007